Calculated bond dissociation enthalpy by substituent (isolated molecules, 298.15 K, machine-learned potential, ±2 kJ/mol)

{"substituent": "silyl", "molecule": "O=C([SiH3])C(=O)Cc1ccccc1", "product": "O=[C][SiH3] + O=[C]Cc1ccccc1", "bond_dissociation_enthalpy_kj_per_mol": 278}
{"substituent": "acetyl", "molecule": "CC(=O)C(=O)C(=O)Cc1ccccc1", "product": "CC(=O)[C]=O + O=[C]Cc1ccccc1", "bond_dissociation_enthalpy_kj_per_mol": 294}
{"substituent": "H", "molecule": "O=CC(=O)Cc1ccccc1", "product": "[CH]=O + O=[C]Cc1ccccc1", "bond_dissociation_enthalpy_kj_per_mol": 305}
{"substituent": "trifluoromethyl", "molecule": "O=C(Cc1ccccc1)C(=O)C(F)(F)F", "product": "O=[C]Cc1ccccc1 + O=[C]C(F)(F)F", "bond_dissociation_enthalpy_kj_per_mol": 310}
{"substituent": "4-fluorophenyl", "molecule": "O=C(Cc1ccccc1)C(=O)c1ccc(F)cc1", "product": "O=[C]Cc1ccccc1 + O=[C]c1ccc(F)cc1", "bond_dissociation_enthalpy_kj_per_mol": 311}
{"substituent": "2-hydroxyethyl", "molecule": "O=C(CCO)C(=O)Cc1ccccc1", "product": "O=[C]CCO + O=[C]Cc1ccccc1", "bond_dissociation_enthalpy_kj_per_mol": 313}
{"substituent": "hydroxy", "molecule": "O=C(O)C(=O)Cc1ccccc1", "product": "O=[C]O + O=[C]Cc1ccccc1", "bond_dissociation_enthalpy_kj_per_mol": 341}